**Tautomers (calculated, gas phase, 298.15 K, from a machine-learned potential, ±1.5 kJ/mol)**

| tautomer A | tautomer B | ΔH (A to B) (kJ/mol) | ΔG (A to B) (kJ/mol) |
| --- | --- | --- | --- |
| C=CCC=NC(C)=O | C=CCC=NC(=C)O | 63 | 66 |
| C=CCCC(=O)N=C | C=CCC=C(O)N=C | 49 | 53 |
| C=NC(=O)CBr | C=NC(O)=CBr | 40 | 45 |